## Electron affinities of radicals, computed (isolated molecules, 298.15 K, from a machine-learned potential, ±0.5 kcal/mol)

radical	anion	electron affinity (kcal/mol)
C#CCCCCCC[O]	C#CCCCCCC[O-]	47.5
C#CCS[CH]C=O	C#CCS[CH-]C=O	48.3
C=CCC#C[CH]C=O	C=CCC#C[CH-]C=O	48.3
CCCC([O])SC	CCCC([O-])SC	59.7
COC([O])(CF)CCF	COC([O-])(CF)CCF	69.8
[C]#CCCCCCCO	[C-]#CCCCCCCO	70.1
[C]#CCSCC=O	[C-]#CCSCC=O	81.6